Bond strengths, computed (gas phase, 298.15 K, ±2 kJ/mol)

NC(=O)c1nccc(CO)n1:

| bond | radicals formed | bond dissociation enthalpy (kJ/mol) |
| --- | --- | --- |
| C-H | NC(=O)c1nccc([CH]O)n1 + [H] | 327 |
| C-O | [CH2]c1ccnc(C(N)=O)n1 + [OH] | 358 |
| C-C | N[C]=O + OCc1ccn[c]n1 | 407 |
| C-C | NC(=O)c1n[c]ccn1 + [CH2]O | 410 |
| C-N | [NH2] + O=[C]c1nccc(CO)n1 | 431 |
| O-H | NC(=O)c1nccc(C[O])n1 + [H] | 447 |
| C-H | NC(=O)c1n[c]cc(CO)n1 + [H] | 453 |
| C-H | NC(=O)c1nc[c]c(CO)n1 + [H] | 481 |
| N-H | [NH]C(=O)c1nccc(CO)n1 + [H] | 485 |

FC(F)(F)N1CC1c1ccccc1:

| bond | radicals formed | bond dissociation enthalpy (kJ/mol) |
| --- | --- | --- |
| C-N | F[C](F)F + c1ccc(C2C[N]2)cc1 | 397 |
| C-H | FC(F)(F)N1C[C]1c1ccccc1 + [H] | 414 |
| C-H | FC(F)(F)N1[CH]C1c1ccccc1 + [H] | 450 |
| C-C | FC(F)(F)N1[CH]C1 + [c]1ccccc1 | 469 |
| C-H | FC(F)(F)N1CC1c1c[c]ccc1 + [H] | 472 |
| C-H | FC(F)(F)N1CC1c1[c]cccc1 + [H] | 473 |
| C-H | FC(F)(F)N1CC1c1cc[c]cc1 + [H] | 473 |
| C-F | [F] + F[C](F)N1CC1c1ccccc1 | 527 |

COCC(Br)CCCO:

| bond | radicals formed | bond dissociation enthalpy (kJ/mol) |
| --- | --- | --- |
| C-Br | COC[CH]CCCO + [Br] | 292 |
| C-O | C[O] + [CH2]C(Br)CCCO | 349 |
| C-O | [CH3] + [O]CC(Br)CCCO | 350 |
| C-C | [CH2]OC + OCCC[CH]Br | 359 |
| C-C | [CH2]CC(Br)COC + [CH2]O | 363 |
| C-C | [CH2]C(Br)COC + [CH2]CO | 370 |
| C-C | COC[CH]Br + [CH2]CCO | 380 |
| C-H | CO[CH]C(Br)CCCO + [H] | 382 |
| C-H | COCC(Br)CC[CH]O + [H] | 390 |
| C-H | COCC(Br)[CH]CCO + [H] | 393 |
| C-O | [CH2]CCC(Br)COC + [OH] | 393 |
| C-H | [CH2]OCC(Br)CCCO + [H] | 405 |
| C-H | COC[C](Br)CCCO + [H] | 412 |
| C-H | COCC(Br)C[CH]CO + [H] | 412 |
| O-H | COCC(Br)CCC[O] + [H] | 440 |

CC(=O)OCCCO[N+](=O)[O-]:

| bond | radicals formed | bond dissociation enthalpy (kJ/mol) |
| --- | --- | --- |
| N-O | CC(=O)OCCC[O] + O=[N+][O-] | 174 |
| C-O | [CH2]CCOC(C)=O + [O][N+](=O)[O-] | 350 |
| C-O | CC([O])=O + [CH2]CCO[N+](=O)[O-] | 374 |
| C-C | [CH2]OC(C)=O + [CH2]CO[N+](=O)[O-] | 379 |
| C-C | [CH2]COC(C)=O + [CH2]O[N+](=O)[O-] | 383 |
| C-C | [CH3] + O=[C]OCCCO[N+](=O)[O-] | 397 |
| C-H | [CH2]C(=O)OCCCO[N+](=O)[O-] + [H] | 412 |
| C-H | CC(=O)O[CH]CCO[N+](=O)[O-] + [H] | 413 |
| C-H | CC(=O)OCC[CH]O[N+](=O)[O-] + [H] | 414 |
| C-H | CC(=O)OC[CH]CO[N+](=O)[O-] + [H] | 416 |
| C-O | C[C]=O + [O]CCCO[N+](=O)[O-] | 419 |